# Reaction thermochemistry, calculated (gas phase, 298.15 K, ±3 kJ/mol)

{"reaction": "CC(C)(C)c1nccs1 + C = CC(C)C + Cc1nccs1", "type": "exchange of groups with methane", "reaction_enthalpy_kj_per_mol": 19.5}